Computed conformers (gas phase, atoms numbered as in the SMILES, hydrogens last, from a machine-learned potential, ±0.004 eV):

C=CC[C@@H](C=C)O/C=C/F

conformer  shape                                                                                       energy above the lowest (eV)
1          C1-C2-C3-C4 -121°; C2-C3-C4-C5 176°; C3-C4-C5-C6 -108°; C3-C4-O7-C8 164°; C4-O7-C8-C9 3°    0.000
2          C1-C2-C3-C4 -121°; C2-C3-C4-C5 172°; C3-C4-C5-C6 110°; C3-C4-O7-C8 158°; C4-O7-C8-C9 9°     0.008
3          C1-C2-C3-C4 -120°; C2-C3-C4-C5 173°; C3-C4-C5-C6 111°; C3-C4-O7-C8 160°; C4-O7-C8-C9 -163°  0.028
4          C1-C2-C3-C4 125°; C2-C3-C4-C5 -62°; C3-C4-C5-C6 115°; C3-C4-O7-C8 156°; C4-O7-C8-C9 10°     0.038
5          C1-C2-C3-C4 1°; C2-C3-C4-C5 167°; C3-C4-C5-C6 111°; C3-C4-O7-C8 156°; C4-O7-C8-C9 10°       0.044

C=CC[C@@H](C=C)O/C=C\OC

conformer  shape                                                                                        energy above the lowest (eV)
1          C1-C2-C3-C4 -121°; C2-C3-C4-C5 178°; C3-C4-C5-C6 -119°; C3-C4-O7-C8 169°; C4-O7-C8-C9 -165°  0.000
2          C1-C2-C3-C4 -121°; C2-C3-C4-C5 174°; C3-C4-C5-C6 111°; C3-C4-O7-C8 161°; C4-O7-C8-C9 -170°   0.014
3          C1-C2-C3-C4 -116°; C2-C3-C4-C5 70°; C3-C4-C5-C6 125°; C3-C4-O7-C8 74°; C4-O7-C8-C9 -143°     0.020
4          C1-C2-C3-C4 -116°; C2-C3-C4-C5 74°; C3-C4-C5-C6 124°; C3-C4-O7-C8 75°; C4-O7-C8-C9 5°        0.022
5          C1-C2-C3-C4 1°; C2-C3-C4-C5 169°; C3-C4-C5-C6 114°; C3-C4-O7-C8 155°; C4-O7-C8-C9 -157°      0.024

C=CC[C@@H](C=C)O/C=C/c1ccc(C)cc1

conformer  shape                                                                                       energy above the lowest (eV)
1          C1-C2-C3-C4 119°; C2-C3-C4-C5 -60°; C3-C4-C5-C6 -104°; C3-C4-O7-C8 163°; C4-O7-C8-C9 2°     0.000
2          C1-C2-C3-C4 110°; C2-C3-C4-C5 57°; C3-C4-C5-C6 112°; C3-C4-O7-C8 156°; C4-O7-C8-C9 8°       0.006
3          C1-C2-C3-C4 116°; C2-C3-C4-C5 74°; C3-C4-C5-C6 -111°; C3-C4-O7-C8 80°; C4-O7-C8-C9 -1°      0.009
4          C1-C2-C3-C4 -117°; C2-C3-C4-C5 66°; C3-C4-C5-C6 112°; C3-C4-O7-C8 158°; C4-O7-C8-C9 6°      0.009
5          C1-C2-C3-C4 120°; C2-C3-C4-C5 -60°; C3-C4-C5-C6 -120°; C3-C4-O7-C8 171°; C4-O7-C8-C9 -165°  0.016

C=CC[C@@H](C=C)O/C=C\c1ccc(C)cc1

conformer  shape                                                                                       energy above the lowest (eV)
1          C1-C2-C3-C4 -120°; C2-C3-C4-C5 177°; C3-C4-C5-C6 -119°; C3-C4-O7-C8 167°; C4-O7-C8-C9 173°  0.000
2          C1-C2-C3-C4 121°; C2-C3-C4-C5 176°; C3-C4-C5-C6 112°; C3-C4-O7-C8 162°; C4-O7-C8-C9 -176°   0.011
3          C1-C2-C3-C4 121°; C2-C3-C4-C5 179°; C3-C4-C5-C6 -119°; C3-C4-O7-C8 170°; C4-O7-C8-C9 -172°  0.012
4          C1-C2-C3-C4 119°; C2-C3-C4-C5 -64°; C3-C4-C5-C6 116°; C3-C4-O7-C8 158°; C4-O7-C8-C9 163°    0.021
5          C1-C2-C3-C4 -121°; C2-C3-C4-C5 67°; C3-C4-C5-C6 -118°; C3-C4-O7-C8 170°; C4-O7-C8-C9 176°   0.027

C=CC[C@@H](C=C)O/C=C/c1ccccc1

conformer  shape                                                                                        energy above the lowest (eV)
1          C1-C2-C3-C4 -118°; C2-C3-C4-C5 178°; C3-C4-C5-C6 -119°; C3-C4-O7-C8 169°; C4-O7-C8-C9 -168°  0.000
2          C1-C2-C3-C4 120°; C2-C3-C4-C5 176°; C3-C4-C5-C6 -106°; C3-C4-O7-C8 161°; C4-O7-C8-C9 3°      0.003
3          C1-C2-C3-C4 116°; C2-C3-C4-C5 64°; C3-C4-C5-C6 -119°; C3-C4-O7-C8 169°; C4-O7-C8-C9 180°     0.008
4          C1-C2-C3-C4 -1°; C2-C3-C4-C5 168°; C3-C4-C5-C6 115°; C3-C4-O7-C8 153°; C4-O7-C8-C9 9°        0.011
5          C1-C2-C3-C4 122°; C2-C3-C4-C5 -63°; C3-C4-C5-C6 114°; C3-C4-O7-C8 158°; C4-O7-C8-C9 5°       0.021

C=CC/C=C/O[C@@H](Br)C=C

conformer  shape                                                                                       energy above the lowest (eV)
1          C1-C2-C3-C4 -9°; C2-C3-C4-C5 117°; C4-C5-O6-C7 -3°; C5-O6-C7-Br8 75°; O6-C7-C9-C10 1°       0.000
2          C1-C2-C3-C4 -116°; C2-C3-C4-C5 -117°; C4-C5-O6-C7 -6°; C5-O6-C7-Br8 77°; O6-C7-C9-C10 2°    0.017
3          C1-C2-C3-C4 119°; C2-C3-C4-C5 119°; C4-C5-O6-C7 -4°; C5-O6-C7-Br8 76°; O6-C7-C9-C10 130°    0.023
4          C1-C2-C3-C4 -115°; C2-C3-C4-C5 12°; C4-C5-O6-C7 -6°; C5-O6-C7-Br8 77°; O6-C7-C9-C10 130°    0.042
5          C1-C2-C3-C4 116°; C2-C3-C4-C5 -15°; C4-C5-O6-C7 -167°; C5-O6-C7-Br8 71°; O6-C7-C9-C10 130°  0.052